Geometry (calculated, isolated molecules, Å, at the energy minimum):

**FC(F)/C=C\C=C/c1ccccc1, C11H10F2**

23
FC(F)/C=C\C=C/c1ccccc1 C11H10F2
C 3.0879 0.2145 2.6658
H 1.4580 -0.1520 -2.0541
H -4.4085 -0.4389 -1.7633
F 3.7060 1.2705 3.2662
H -0.5795 0.8921 -3.1408
H -0.0588 0.6907 1.3020
C -0.5656 -0.1684 -1.2747
C -2.7331 -0.9407 -0.5176
H -3.3297 -1.4754 0.2078
H 3.6380 -0.0215 1.7591
H -0.8892 -1.3270 0.5055
C -1.3574 -0.8462 -0.3421
C 0.8929 -0.0551 -1.1341
F 3.2229 -0.8422 3.5175
H -3.0217 0.7400 -3.4431
C -1.1847 0.3839 -2.4014
C -2.5595 0.2978 -2.5720
C 1.6485 0.5195 2.4679
H 2.6654 0.1958 -0.0867
C -3.3392 -0.3630 -1.6276
C 1.0000 0.4659 1.2951
C 1.5871 0.1733 -0.0029
H 1.1201 0.7864 3.3733

Rotational constants (GHz): 2.400, 0.282, 0.266

**C(=N\c1ncc2ncncc2n1)/c1ncccn1, C11H7N7**

25
C(=N\c1ncc2ncncc2n1)/c1ncccn1 C11H7N7
C -0.6782 3.1122 1.5775
H -0.2989 2.4303 3.6019
C 0.5356 -1.1591 -0.3021
H -0.2589 -5.5487 0.0709
N -0.2268 0.8728 2.2614
C -0.7678 2.6498 0.2626
C -0.3864 2.1335 2.5635
H 2.3173 -4.1283 -3.0515
C -1.1200 5.2167 0.9016
N -1.2325 4.8851 -0.4152
C 1.6731 -3.9884 -2.1935
H 1.0760 -0.4328 -0.9094
C 1.0625 -5.0610 -1.5650
C -0.3264 0.5396 0.9386
C 0.2542 -4.7663 -0.4732
H -1.1446 3.3254 -1.7622
N -0.5793 1.3460 -0.0668
H 1.2070 -6.0748 -1.9050
N 0.0649 -3.5238 -0.0388
N -0.1894 -0.8300 0.6889
N -0.8577 4.4163 1.9065
H -1.2659 6.2631 1.1302
C -1.0606 3.6228 -0.7239
C 0.7022 -2.5678 -0.7188
N 1.5007 -2.7326 -1.7781

Rotational constants (GHz): 1.609, 0.168, 0.156

**C[C@](N)(O)Cc1ccco1, C7H11NO2**

21
C[C@](N)(O)Cc1ccco1 C7H11NO2
H 0.2604 -2.5651 1.2555
H -2.2260 0.3060 -1.5255
H -0.1932 -1.7168 3.8292
H 0.1488 0.9894 3.7137
O -0.3168 1.8671 -0.8039
H 0.1567 -0.3526 -3.1965
H -0.7024 1.1953 -3.2497
C 0.2196 0.2271 2.9606
C 0.5944 -0.4536 0.9025
O 0.5460 0.6558 1.7074
H 1.0253 -1.1993 -1.0051
C 0.0599 -1.1156 2.9747
C 0.3000 -1.5585 1.6322
C 0.8861 -0.2275 -0.5351
H 1.0244 1.1713 -2.8894
C 0.0878 0.6362 -2.7501
H -0.2988 1.8534 0.1576
H 1.8052 0.3484 -0.6474
N -1.4645 -0.2209 -1.1181
C -0.2344 0.5213 -1.2743
H -1.6782 -0.3616 -0.1383

Rotational constants (GHz): 3.105, 0.855, 0.794

**O=C(C[C@H]1CCCc2ncncc21)[C@H]1CCNCO1, C14H19N3O2**

38
O=C(C[C@H]1CCCc2ncncc21)[C@H]1CCNCO1 C14H19N3O2
C -1.7803 -0.1362 -1.0063
C 3.8106 0.5429 -1.0787
C -2.2551 1.0013 1.2197
H 3.7360 1.6299 2.0604
H 4.1759 1.4745 -1.5453
C 3.5181 1.6748 0.9952
C 0.2550 1.4023 -0.9714
C -2.3842 -1.3598 1.1406
O 2.4242 0.4519 -1.3108
H 0.0326 -0.2782 -2.2008
N -2.6643 -1.3771 2.4510
C 1.7450 1.5602 -0.7448
H 4.2699 -0.3121 -1.5670
N -2.5346 1.0011 2.5239
H -2.1268 -3.5470 -1.5096
H -2.1164 1.9671 0.7507
H -0.7359 -2.6655 -0.9220
H -2.9249 -0.2258 4.1301
C -0.2656 0.0031 -1.1852
H -3.3876 -1.3802 -1.7132
H -1.8921 -3.4168 1.0739
C -1.8267 -2.6520 -0.9652
C -2.7106 -0.2024 3.0696
H 0.2890 -0.6701 -0.5297
O -0.4565 2.3828 -0.9396
H 1.5487 2.5698 1.1405
N 4.0813 0.4998 0.3397
H -2.2467 0.7410 -1.4578
H 2.0637 2.4852 -1.2403
H 5.0774 0.4332 0.4983
H -3.4514 -3.0100 0.4050
C -2.4059 -2.6918 0.4437
C -2.2946 -1.3997 -1.6974
H -1.9581 -1.4099 -2.7351
C -2.1425 -0.1632 0.4619
H 1.5779 0.8010 1.2606
C 2.0164 1.6639 0.7559
H 3.9390 2.6115 0.5993

Rotational constants (GHz): 0.601, 0.238, 0.215

**C(=N\c1ccc2ccccc2c1)/c1ncco1, C14H10N2O**

27
C(=N\c1ccc2ccccc2c1)/c1ncco1 C14H10N2O
H 3.6497 -0.4224 3.1957
C -3.0814 -0.7045 -1.9427
H -0.9419 -0.5159 -1.9819
H 5.2381 1.2307 2.2955
C -5.2043 -0.8993 -2.1164
C 3.9181 1.8843 0.7129
C 2.6925 1.7306 0.1176
O -4.2062 -0.7760 -1.1997
C -4.6512 -0.8960 -3.3508
H 1.4387 -1.5274 3.1113
N -3.2784 -0.7698 -3.2250
H -5.1329 -0.9742 -4.3078
H -6.2045 -0.9752 -1.7354
C 4.2697 1.1003 1.8337
H -0.7823 -1.7790 2.0484
C -1.7884 -0.5641 -1.2957
H 4.6201 2.6093 0.3258
C -0.3927 -0.3230 0.5129
C 3.3864 0.1790 2.3355
H 0.2158 1.2202 -0.8326
N -1.6791 -0.5185 -0.0271
H 2.4197 2.3299 -0.7411
C 0.4945 0.6001 0.0101
C 1.1746 -0.9366 2.2441
C 1.7628 0.7830 0.6126
C 2.1155 -0.0027 1.7398
C -0.0530 -1.0827 1.6600

Rotational constants (GHz): 1.764, 0.185, 0.171